Computed bond lengths and angles (isolated molecules, atoms numbered as in the SMILES, hydrogens last)

NC/C=C/C=C\C=C/B(O)O:

| bond | length (Å) |
| --- | --- |
| N1-C2 | 1.464 |
| C2-C3 | 1.493 |
| C3=C4 | 1.341 |
| C4-C5 | 1.449 |
| C5=C6 | 1.352 |
| C6-C7 | 1.448 |
| C7=C8 | 1.352 |
| C8-B9 | 1.557 |
| B9-O10 | 1.364 |
| B9-O11 | 1.371 |

| angle | value (degrees) |
| --- | --- |
| N1-C2-C3 | 109.7 |
| C2-C3-C4 | 124.0 |
| C3-C4-C5 | 122.8 |
| C4-C5-C6 | 127.0 |
| C5-C6-C7 | 124.7 |
| C6-C7-C8 | 125.9 |
| C7-C8-B9 | 128.5 |
| C8-B9-O10 | 122.3 |
| C8-B9-O11 | 121.1 |
| O10-B9-O11 | 116.6 |

NC/C=C/C=C\C=C\B(O)O:

| bond | length (Å) |
| --- | --- |
| N1-C2 | 1.464 |
| C2-C3 | 1.493 |
| C3=C4 | 1.341 |
| C4-C5 | 1.449 |
| C5=C6 | 1.351 |
| C6-C7 | 1.447 |
| C7=C8 | 1.348 |
| C8-B9 | 1.552 |
| B9-O10 | 1.363 |
| B9-O11 | 1.370 |

| angle | value (degrees) |
| --- | --- |
| N1-C2-C3 | 109.7 |
| C2-C3-C4 | 124.0 |
| C3-C4-C5 | 122.7 |
| C4-C5-C6 | 126.3 |
| C5-C6-C7 | 125.9 |
| C6-C7-C8 | 123.8 |
| C7-C8-B9 | 122.2 |
| C8-B9-O10 | 119.2 |
| C8-B9-O11 | 123.2 |
| O10-B9-O11 | 117.5 |